**Reaction enthalpies from bond strengths (calculated, gas phase, 298.15 K, bond dissociation enthalpies in kcal/mol, from a machine-learned potential, ±0.5 kcal/mol)**

CC(C)c1cc(Br)no1 + O (water) → CC(C)O (2-propanol) + Brc1ccon1: ΔH 15.1 kcal/mol
  broken: C-C in CC(C)c1cc(Br)no1 110.6, O-H in O (water) 118.6
  formed: C-O in CC(C)O (2-propanol) 95.4, C-H in Brc1ccon1 118.7

O=CCOCC(=O)O + OO (hydrogen peroxide) → O=CCOCO + O=C(O)O: ΔH -72.8 kcal/mol
  broken: C-C in O=CCOCC(=O)O 87.1, O-O in OO (hydrogen peroxide) 50.1
  formed: C-O in O=CCOCO 98.8, C-O in O=C(O)O 111.2